## Isomers, computed (gas phase, 298.15 K, from a machine-learned potential, ±1 kJ/mol)

### C6H11NO2

isomer	ΔH relative to the lowest isomer listed (kJ/mol)
CO/C(C)=C/NC(C)=O	4
CO/C(C)=C\NC(C)=O	0

### C13H24O3S

isomer	ΔH relative to the lowest isomer listed (kJ/mol)
C[C@H](O[C@]12CCCCC[C@H]1CCC2)S(C)(=O)=O	4
C[C@H](O[C@@]12CCCCC[C@@H]1CCC2)S(C)(=O)=O	1
C[C@H](O[C@@]12CCCCC[C@H]1CCC2)S(C)(=O)=O	0
C[C@H](O[C@]12CCCCC[C@@H]1CCC2)S(C)(=O)=O	0

### C9H12O5

isomer	ΔH relative to the lowest isomer listed (kJ/mol)
C=C(CO/C=C\OC(C)=O)CC(=O)O	2
C=C(CO/C=C/OC(C)=O)CC(=O)O	0